**Bond dissociation enthalpy by substituent, computed (gas phase, 298.15 K, machine-learned potential, ±0.02 eV)**

substituent	molecule	product	bond dissociation enthalpy (eV)
acetoxy	CC(=O)Oc1ccc(O)s1	CC(=O)Oc1[c]cc(O)s1 + [H]	5.028
trifluoromethyl	Oc1ccc(C(F)(F)F)s1	Oc1c[c]c(C(F)(F)F)s1 + [H]	5.061
chloro	Oc1ccc(Cl)s1	Oc1c[c]c(Cl)s1 + [H]	5.064
tert-butyl	CC(C)(C)c1ccc(O)s1	CC(C)(C)c1[c]cc(O)s1 + [H]	4.958
acetamido	CC(=O)Nc1ccc(O)s1	CC(=O)Nc1[c]cc(O)s1 + [H]	5.022

substituent	molecule	product	bond dissociation enthalpy (eV)
carbamoyl	NC(=O)CC(=O)OCC(F)(F)F	NC(=O)CC([O])=O + [CH2]C(F)(F)F	3.868
trifluoromethyl	O=C(CC(F)(F)F)OCC(F)(F)F	[O]C(=O)CC(F)(F)F + [CH2]C(F)(F)F	3.865
methylsulfonyl	CS(=O)(=O)CC(=O)OCC(F)(F)F	CS(=O)(=O)CC([O])=O + [CH2]C(F)(F)F	3.897
benzyl	O=C(CCc1ccccc1)OCC(F)(F)F	[O]C(=O)CCc1ccccc1 + [CH2]C(F)(F)F	3.823
hydroxymethyl	O=C(CCO)OCC(F)(F)F	[O]C(=O)CCO + [CH2]C(F)(F)F	3.869

substituent	molecule	product	bond dissociation enthalpy (eV)
dimethylamino	CN(C)c1nccc(C(N)=O)n1	CN(C)c1nc[c]c(C(N)=O)n1 + [H]	5.116
methylsulfonyl	CS(=O)(=O)c1nccc(C(N)=O)n1	CS(=O)(=O)c1nc[c]c(C(N)=O)n1 + [H]	5.098
mercapto	NC(=O)c1ccnc(S)n1	NC(=O)c1[c]cnc(S)n1 + [H]	5.101
propargyl	C#CCc1nccc(C(N)=O)n1	C#CCc1nc[c]c(C(N)=O)n1 + [H]	5.080
acetamido	CC(=O)Nc1nccc(C(N)=O)n1	CC(=O)Nc1nc[c]c(C(N)=O)n1 + [H]	5.128